Electron affinities of radicals (calculated, gas phase, 298.15 K, ±0.5 kcal/mol)

radical	anion	electron affinity (kcal/mol)
CC[N]Nc1ccsn1	CC[N-]Nc1ccsn1	17.5
CCN[N]c1ccsn1	CCN[N-]c1ccsn1	29.6
CC[N]Nc1nnns1	CC[N-]Nc1nnns1	36.8
CCN[N]c1nnns1	CCN[N-]c1nnns1	51.7